Electron affinities of radicals (computed, isolated molecules, 298.15 K, machine-learned potential, ±0.5 kcal/mol)

| radical | anion | electron affinity (kcal/mol) |
| --- | --- | --- |
| [CH2]C(=O)OBCN(C)C | [CH2-]C(=O)OBCN(C)C | 52.4 |
| COC(Cl)CCB([O])O | COC(Cl)CCB([O-])O | 74.7 |
| [C]#CCCC(=O)OC(C)COC | [C-]#CCCC(=O)OC(C)COC | 70.9 |
| C#CC[CH]C(=O)OC(C)COC | C#CC[CH-]C(=O)OC(C)COC | 44.5 |